# Reaction energies, computed (isolated molecules, 298.15 K, ±0.4 to 1 kcal/mol)

{"reaction": "CC(=O)Oc1cc(CO)cc([N+](=O)[O-])c1 + chlorine (ClCl) = CC(=O)Oc1cc([N+](=O)[O-])cc(CO)c1Cl + hydrogen chloride (Cl)", "delta_h_kcal_per_mol": -27.8, "delta_g_kcal_per_mol": -26.9}
{"reaction": "CC(CCC(N)=O)C1CC1 + methane (C) = isopropylcyclopropane (CC(C)C1CC1) + CCC(N)=O", "delta_h_kcal_per_mol": 3.3, "delta_g_kcal_per_mol": 0.2}
{"reaction": "COC(=O)c1cccc(OCC(N)=O)c1 + nitric acid (O[N+](=O)[O-]) = COC(=O)c1cc(OCC(N)=O)ccc1[N+](=O)[O-] + water (O)", "delta_h_kcal_per_mol": -23.8, "delta_g_kcal_per_mol": -22.2}
{"reaction": "SC1CCCC1c1ccccc1 + nitric acid (O[N+](=O)[O-]) = O=[N+]([O-])c1ccc(C2CCCC2S)cc1 + water (O)", "delta_h_kcal_per_mol": -30.8, "delta_g_kcal_per_mol": -29.3}
{"reaction": "CC(=O)C(NN)C(=O)O = CC(=O)CNN + carbon dioxide (O=C=O)", "delta_h_kcal_per_mol": -7.6, "delta_g_kcal_per_mol": -18.5}
{"reaction": "CC(=O)CCCl + hydrogen ([H][H]) = CC(O)CCCl", "delta_h_kcal_per_mol": -14.6, "delta_g_kcal_per_mol": -5.0}